Calculated bond dissociation enthalpies (isolated molecules, 298.15 K, some bonds left out, ±2 kJ/mol)

CC(C)(C)C1CCN(C(C)(C)C)C1

bond,radicals formed,bond dissociation enthalpy (kJ/mol)
C-H,[CH2]C(C)(C)N1CCC(C(C)(C)C)C1 + [H],427
C-H,[CH2]C(C)(C)C1CCN(C(C)(C)C)C1 + [H],424
C-H,CC(C)(C)C1[CH]CN(C(C)(C)C)C1 + [H],407
C-H,CC(C)(C)[C]1CCN(C(C)(C)C)C1 + [H],399
C-H,CC(C)(C)C1C[CH]N(C(C)(C)C)C1 + [H],375
C-H,CC(C)(C)C1[CH]N(C(C)(C)C)CC1 + [H],372
C-C,[CH3] + C[C](C)C1CCN(C(C)(C)C)C1,362
C-C,C[C](C)C + CC(C)(C)N1C[CH]CC1,349
C-C,C[C](C)N1CCC(C(C)(C)C)C1 + [CH3],336
C-N,CC(C)(C)C1CC[N]C1 + C[C](C)C,313

CC(C)(C)c1cccc(S(=O)(=O)NCN)c1

bond,radicals formed,bond dissociation enthalpy (kJ/mol)
C-H,CC(C)(C)c1cc[c]c(S(=O)(=O)NCN)c1 + [H],479
C-H,CC(C)(C)c1[c]c(S(=O)(=O)NCN)ccc1 + [H],472
C-H,CC(C)(C)c1c[c]cc(S(=O)(=O)NCN)c1 + [H],471
C-H,CC(C)(C)c1[c]ccc(S(=O)(=O)NCN)c1 + [H],467
C-H,[CH2]C(C)(C)c1cccc(S(=O)(=O)NCN)c1 + [H],429
N-H,CC(C)(C)c1cccc(S(=O)(=O)[N]CN)c1 + [H],427
N-H,CC(C)(C)c1cccc(S(=O)(=O)NC[NH])c1 + [H],424
C-C,C[C](C)C + NCNS(=O)(=O)c1c[c]ccc1,416
C-H,CC(C)(C)c1cccc(S(=O)(=O)N[CH]N)c1 + [H],380
C-N,CC(C)(C)c1cccc(S([NH])(=O)=O)c1 + [CH2]N,354
C-S,CC(C)(C)c1c[c]ccc1 + NCN[S](=O)=O,351
C-N,[CH2]NS(=O)(=O)c1cccc(C(C)(C)C)c1 + [NH2],349
C-C,[CH3] + C[C](C)c1cccc(S(=O)(=O)NCN)c1,317
N-S,CC(C)(C)c1cccc([S](=O)=O)c1 + [NH]CN,305

O=C(O)Cc1nnno1

bond,radicals formed,bond dissociation enthalpy (kJ/mol)
O-H,[O]C(=O)Cc1nnno1 + [H],468
C-O,O=[C]Cc1nnno1 + [OH],460
C-H,O=C(O)[CH]c1nnno1 + [H],385
C-C,O=[C]O + [CH2]c1nnno1,342

CNC(=O)NCSC

bond,radicals formed,bond dissociation enthalpy (kJ/mol)
N-H,C[N]C(=O)NCSC + [H],425
N-H,CNC(=O)[N]CSC + [H],423
C-H,[CH2]SCNC(=O)NC + [H],396
C-N,CN[C]=O + CSC[NH],395
C-N,C[NH] + CSCN[C]=O,394
C-H,[CH2]NC(=O)NCSC + [H],393
C-H,CNC(=O)N[CH]SC + [H],384
C-N,[CH3] + CSCNC([NH])=O,376
C-N,CNC([NH])=O + [CH2]SC,351
C-S,CNC(=O)NC[S] + [CH3],313
C-S,[CH2]NC(=O)NC + C[S],284

C=C(C)C(=C=O)COC

bond,radicals formed,bond dissociation enthalpy (kJ/mol)
C-H,[CH]=C(C)C(=C=O)COC + [H],474
C-C,C=[C]C + COC[C]=C=O,433
C-C,C=[C]C(=C=O)COC + [CH3],409
C-H,[CH2]OCC(=C=O)C(=C)C + [H],404
C-H,C=C(C)C(=C=O)[CH]OC + [H],384
C-H,[CH2]C(=C)C(=C=O)COC + [H],377
C-O,C=C(C)C(=C=O)C[O] + [CH3],355
C-C,C=C(C)[C]=C=O + [CH2]OC,347
C-O,[CH2]C(=C=O)C(=C)C + C[O],322

Nc1ccc(C#CCOC(F)(F)F)cc1

bond,radicals formed,bond dissociation enthalpy (kJ/mol)
C-C,Nc1cc[c]cc1 + [C]#CCOC(F)(F)F,598
C-F,Nc1ccc(C#CCO[C](F)F)cc1 + [F],534
C-C,[C]#Cc1ccc(N)cc1 + [CH2]OC(F)(F)F,482
C-H,Nc1c[c]c(C#CCOC(F)(F)F)cc1 + [H],476
C-H,Nc1[c]cc(C#CCOC(F)(F)F)cc1 + [H],475
C-N,[NH2] + FC(F)(F)OCC#Cc1cc[c]cc1,441
C-O,Nc1ccc(C#CC[O])cc1 + F[C](F)F,436
N-H,[NH]c1ccc(C#CCOC(F)(F)F)cc1 + [H],380
C-H,Nc1ccc(C#C[CH]OC(F)(F)F)cc1 + [H],357
C-O,[CH2]C#Cc1ccc(N)cc1 + [O]C(F)(F)F,338

CC(C)(C)c1cccc(NCC(N)=O)c1

bond,radicals formed,bond dissociation enthalpy (kJ/mol)
N-H,CC(C)(C)c1cccc(NCC([NH])=O)c1 + [H],483
C-H,CC(C)(C)c1cc[c]c(NCC(N)=O)c1 + [H],474
C-H,CC(C)(C)c1[c]ccc(NCC(N)=O)c1 + [H],470
C-H,CC(C)(C)c1c[c]cc(NCC(N)=O)c1 + [H],470
C-H,CC(C)(C)c1[c]c(NCC(N)=O)ccc1 + [H],467
C-H,[CH2]C(C)(C)c1cccc(NCC(N)=O)c1 + [H],428
C-N,CC(C)(C)c1cccc(NC[C]=O)c1 + [NH2],424
C-N,CC(C)(C)c1c[c]ccc1 + [NH]CC(N)=O,420
C-C,C[C](C)C + NC(=O)CNc1c[c]ccc1,413
N-H,CC(C)(C)c1cccc([N]CC(N)=O)c1 + [H],365
C-H,CC(C)(C)c1cccc(N[CH]C(N)=O)c1 + [H],361
C-C,[CH2]Nc1cccc(C(C)(C)C)c1 + N[C]=O,337
C-C,[CH3] + C[C](C)c1cccc(NCC(N)=O)c1,318
C-N,CC(C)(C)c1cccc([NH])c1 + [CH2]C(N)=O,300

CN(C)CC=CC(=O)CS

bond,radicals formed,bond dissociation enthalpy (kJ/mol)
C-H,CN(C)CC=[C]C(=O)CS + [H],457
C-H,CN(C)C[C]=CC(=O)CS + [H],453
C-C,[CH]=CCN(C)C + O=[C]CS,406
C-C,[CH2]N(C)C + [CH]=CC(=O)CS,391
C-H,[CH2]N(C)CC=CC(=O)CS + [H],389
S-H,CN(C)CC=CC(=O)C[S] + [H],366
C-H,CN(C)CC=CC(=O)[CH]S + [H],338
C-N,[CH3] + C[N]CC=CC(=O)CS,332
C-C,CN(C)CC=C[C]=O + [CH2]S,320
C-H,CN(C)[CH]C=CC(=O)CS + [H],300
C-S,[CH2]C(=O)C=CCN(C)C + [SH],285
C-N,C[N]C + [CH2]C=CC(=O)CS,260